Calculated tautomeric equilibria (gas phase, 298.15 K, from a machine-learned potential, ±2 kJ/mol)

tautomer A: tautomer B; ΔH (A to B) (kJ/mol); ΔG (A to B) (kJ/mol); B at equilibrium (%)
CSc1ccc(S)cc1: CSC1=CCC(=S)C=C1; 102; 103; <1
C[Si](C)(C)c1ccc(CC(=O)O)cc1: C[Si](C)(C)c1ccc(C=C(O)O)cc1; 88; 89; <1
C[Si](C)(C)c1ccc(O)cc1: C[Si](C)(C)C1=CCC(=O)C=C1; 74; 71; <1
Cc1ccc(C(=O)N=[N+]=[N-])cc1: C=C1C=CC(C(=O)N=[N+]=[N-])C=C1; 135; 137; <1
Cc1ccc(C(=O)N=[N+]=[N-])cc1: C=c1ccc(=C(O)N=[N+]=[N-])cc1; 161; 164; <1
Cc1ccc(CC(=O)O)cc1: Cc1ccc(C=C(O)O)cc1; 89; 89; <1
NC(=O)c1ccc(C(F)(F)F)cc1: N=C(O)c1ccc(C(F)(F)F)cc1; 48; 49; <1